**Bond dissociation enthalpy by substituent (computed, isolated molecules, 298.15 K, machine-learned potential, ±0.02 eV)**

| substituent | molecule | product | bond dissociation enthalpy (eV) |
| --- | --- | --- | --- |
| amino | CS(=O)(=O)OCCN | [CH2]OS(C)(=O)=O + [CH2]N | 3.667 |
| acetyl | CC(=O)CCOS(C)(=O)=O | [CH2]C(C)=O + [CH2]OS(C)(=O)=O | 3.753 |
| chloro | CS(=O)(=O)OCCCl | [CH2]OS(C)(=O)=O + [CH2]Cl | 3.815 |
| nitro | CS(=O)(=O)OCC[N+](=O)[O-] | [CH2]OS(C)(=O)=O + [CH2][N+](=O)[O-] | 3.879 |
| methyl | CCCOS(C)(=O)=O | [CH2]C + [CH2]OS(C)(=O)=O | 3.924 |
| isopropyl | CC(C)CCOS(C)(=O)=O | [CH2]C(C)C + [CH2]OS(C)(=O)=O | 3.947 |
| H | CCOS(C)(=O)=O | [CH3] + [CH2]OS(C)(=O)=O | 3.965 |
| trifluoromethyl | CS(=O)(=O)OCCC(F)(F)F | [CH2]OS(C)(=O)=O + [CH2]C(F)(F)F | 3.984 |